# Computed proton affinities (isolated molecules, 298.15 K, from a machine-learned potential, ±0.5 kcal/mol)

## CS(=O)(=O)C1CC(Cl)C(=O)O1

ion formed	atom	proton affinity (kcal/mol)
CS(=O)(=O)C1CC(Cl)C(=[OH+])O1	O	189.5
CS(=O)(=[OH+])C1CC(Cl)C(=O)O1	O	188.1
CS(=O)(=O)C1CC(Cl)C(=O)[OH+]1	O	173.2

## CS(=O)(=O)C1CC(Cl)OC1=O

ion formed	atom	proton affinity (kcal/mol)
CS(=O)(=O)C1CC(Cl)OC1=[OH+]	O	193.5
CS(=O)(=[OH+])C1CC(Cl)OC1=O	O	192.0
CS(=O)(=O)C1CC(Cl)[OH+]C1=O	O	170.8

## CS(=O)(=O)C1CC(F)OC1=O

ion formed	atom	proton affinity (kcal/mol)
CS(=O)(=O)C1CC(F)OC1=[OH+]	O	192.2
CS(=O)(=[OH+])C1CC(F)OC1=O	O	191.1
CS(=O)(=O)C1CC(F)[OH+]C1=O	O	169.0